**Conformers (computed, gas phase, atoms numbered as in the SMILES, hydrogens last, ±0.1 kcal/mol)**

CN(C(F)F)[C@](C)(c1ccco1)[N+](=O)[O-]

conformer	shape	relative energy (kcal/mol)
1	C1-N2-C3-F4 -44°; C1-N2-C6-C7 -36°; N2-C6-C8-C9 18°; N2-C6-N13-O14 -92°	0.00
2	C1-N2-C3-F4 -57°; C1-N2-C6-C7 166°; N2-C6-C8-C9 -119°; N2-C6-N13-O14 -122°	1.83
3	C1-N2-C3-F4 -57°; C1-N2-C6-C7 -50°; N2-C6-C8-C9 -75°; N2-C6-N13-O14 -144°	1.98
4	C1-N2-C3-F4 -151°; C1-N2-C6-C7 -163°; N2-C6-C8-C9 11°; N2-C6-N13-O14 -69°	3.26
5	C1-N2-C3-F4 -68°; C1-N2-C6-C7 -180°; N2-C6-C8-C9 15°; N2-C6-N13-O14 95°	3.59

CS[C@H]1CC[C@](N)(NS(=O)(=O)c2ncn[nH]2)CCN1

conformer	shape	relative energy (kcal/mol)
1	C1-S2-C3-C4 172°; C5-C6-N7-H28 90°; C5-C6-N8-S9 -55°; C6-N8-S9-O10 -150°; N8-S9-C12-N13 -66°	0.00
2	C1-S2-C3-C4 -71°; C5-C6-N7-H28 -46°; C5-C6-N8-S9 -147°; C6-N8-S9-O10 61°; N8-S9-C12-N13 -37°; hydrogen bond N7-H···N13 2.27 Å	0.58
3	C1-S2-C3-C4 76°; C5-C6-N7-H28 50°; C5-C6-N8-S9 156°; C6-N8-S9-O10 25°; N8-S9-C12-N13 -137°; hydrogen bond N16-H···N7 1.97 Å	0.58
4	C1-S2-C3-C4 -178°; C5-C6-N7-H28 -47°; C5-C6-N8-S9 165°; C6-N8-S9-O10 48°; N8-S9-C12-N13 -52°	0.91
5	C1-S2-C3-C4 170°; C5-C6-N7-H28 58°; C5-C6-N8-S9 -175°; C6-N8-S9-O10 -144°; N8-S9-C12-N13 -66°	1.16

CS[C@H]1CC[C@@](N)(NS(=O)(=O)c2ncn[nH]2)CCN1

conformer	shape	relative energy (kcal/mol)
1	C1-S2-C3-C4 174°; C5-C6-N7-H28 51°; C5-C6-N8-S9 169°; C6-N8-S9-O10 34°; N8-S9-C12-N13 -47°	0.00
2	C1-S2-C3-C4 171°; C5-C6-N7-H28 175°; C5-C6-N8-S9 -52°; C6-N8-S9-O10 -166°; N8-S9-C12-N13 52°	1.15
3	C1-S2-C3-C4 173°; C5-C6-N7-H28 180°; C5-C6-N8-S9 172°; C6-N8-S9-O10 23°; N8-S9-C12-N13 -48°	1.44
4	C1-S2-C3-C4 80°; C5-C6-N7-H28 -70°; C5-C6-N8-S9 -62°; C6-N8-S9-O10 -148°; N8-S9-C12-N13 -72°; hydrogen bond N7-H···O11 2.29 Å	2.40
5	C1-S2-C3-C4 62°; C5-C6-N7-H28 -54°; C5-C6-N8-S9 -155°; C6-N8-S9-O10 -24°; N8-S9-C12-N13 138°; hydrogen bond N16-H···N7 1.99 Å	2.74

OCC/C=C/C=N\CCO

conformer	shape	relative energy (kcal/mol)
1	H11-O1-C2-C3 -57°; O1-C2-C3-C4 65°; C2-C3-C4-C5 -107°; C4-C5-C6-N7 179°; C6-N7-C8-C9 -173°; hydrogen bond O10-H···N7 2.29 Å	0.00
2	H11-O1-C2-C3 70°; O1-C2-C3-C4 62°; C2-C3-C4-C5 128°; C4-C5-C6-N7 -178°; C6-N7-C8-C9 171°; hydrogen bond O10-H···N7 2.27 Å	0.95
3	H11-O1-C2-C3 -70°; O1-C2-C3-C4 -61°; C2-C3-C4-C5 -124°; C4-C5-C6-N7 -179°; C6-N7-C8-C9 -172°; hydrogen bond O10-H···N7 2.25 Å	0.96
4	H11-O1-C2-C3 -56°; O1-C2-C3-C4 -57°; C2-C3-C4-C5 116°; C4-C5-C6-N7 174°; C6-N7-C8-C9 -96°	2.08
5	H11-O1-C2-C3 -53°; O1-C2-C3-C4 64°; C2-C3-C4-C5 -108°; C4-C5-C6-N7 -177°; C6-N7-C8-C9 -97°	2.15